Reaction enthalpies from bond strengths (computed, gas phase, 298.15 K, bond dissociation enthalpies in kcal/mol, from a machine-learned potential, ±0.6 kcal/mol)

O=C(CO)c1cccc(C2CC2)c1 + OO -> Oc1cccc(C2CC2)c1 + O=C(O)CO: ΔH -70.6 kcal/mol
  broken: C-C in O=C(CO)c1cccc(C2CC2)c1 101.3, O-O in OO 50.1
  formed: C-O in Oc1cccc(C2CC2)c1 111.4, C-O in O=C(O)CO 110.6